**Calculated electron affinities of radicals (gas phase, 298.15 K, ±0.5 kcal/mol)**

radical: anion, electron affinity (kcal/mol)
OC1[N]C1c1ccc(F)cc1: OC1[N-]C1c1ccc(F)cc1, 45.5